Bond strengths, calculated (gas phase, 298.15 K, ±0.5 kcal/mol)

**NC(=O)c1cccc(CCCl)c1**

bond	radicals formed	bond dissociation enthalpy (kcal/mol)
C-C	[CH2]c1cccc(C(N)=O)c1 + [CH2]Cl	77.0
C-Cl	[CH2]Cc1cccc(C(N)=O)c1 + [Cl] (chlorine atom)	85.4
C-H	NC(=O)c1cccc([CH]CCl)c1 + [H] (hydrogen atom)	88.7
C-H	NC(=O)c1cccc(C[CH]Cl)c1 + [H] (hydrogen atom)	98.0
C-N	[NH2] (amino radical) + O=[C]c1cccc(CCCl)c1	98.3
C-C	N[C]=O + ClCCc1c[c]ccc1	100.6
C-C	NC(=O)c1c[c]ccc1 + [CH2]CCl	103.0
N-H	[NH]C(=O)c1cccc(CCCl)c1 + [H] (hydrogen atom)	110.6
C-H	NC(=O)c1[c]c(CCCl)ccc1 + [H] (hydrogen atom)	111.1
C-H	NC(=O)c1[c]ccc(CCCl)c1 + [H] (hydrogen atom)	111.2
C-H	NC(=O)c1cc[c]c(CCCl)c1 + [H] (hydrogen atom)	112.6
C-H	NC(=O)c1c[c]cc(CCCl)c1 + [H] (hydrogen atom)	112.9

**NC(=O)c1cccc(CCS)c1**

bond	radicals formed	bond dissociation enthalpy (kcal/mol)
C-C	[CH2]c1cccc(C(N)=O)c1 + [CH2]S	72.5
C-S	[CH2]Cc1cccc(C(N)=O)c1 + [SH] (sulfanyl radical)	76.0
S-H	NC(=O)c1cccc(CC[S])c1 + [H] (hydrogen atom)	87.5
C-H	NC(=O)c1cccc([CH]CS)c1 + [H] (hydrogen atom)	88.4
C-H	NC(=O)c1cccc(C[CH]S)c1 + [H] (hydrogen atom)	94.3
C-N	[NH2] (amino radical) + O=[C]c1cccc(CCS)c1	98.2
C-C	N[C]=O + SCCc1c[c]ccc1	100.7
C-C	NC(=O)c1c[c]ccc1 + [CH2]CS	103.1
N-H	[NH]C(=O)c1cccc(CCS)c1 + [H] (hydrogen atom)	110.6
C-H	NC(=O)c1[c]c(CCS)ccc1 + [H] (hydrogen atom)	110.9
C-H	NC(=O)c1[c]ccc(CCS)c1 + [H] (hydrogen atom)	111.2
C-H	NC(=O)c1cc[c]c(CCS)c1 + [H] (hydrogen atom)	112.6
C-H	NC(=O)c1c[c]cc(CCS)c1 + [H] (hydrogen atom)	112.8

**NC(=O)c1cccc(CCc2ccccc2)c1**

bond	radicals formed	bond dissociation enthalpy (kcal/mol)
C-C	[CH2]c1cccc(C(N)=O)c1 + [CH2]c1ccccc1 (benzyl radical)	68.5
C-H	NC(=O)c1cccc([CH]Cc2ccccc2)c1 + [H] (hydrogen atom)	90.0
C-H	NC(=O)c1cccc(C[CH]c2ccccc2)c1 + [H] (hydrogen atom)	91.2
C-N	[NH2] (amino radical) + O=[C]c1cccc(CCc2ccccc2)c1	99.6
C-C	N[C]=O + [c]1cccc(CCc2ccccc2)c1	102.5
C-C	[CH2]Cc1cccc(C(N)=O)c1 + [c]1ccccc1 (phenyl radical)	106.0
C-C	NC(=O)c1c[c]ccc1 + [CH2]Cc1ccccc1	106.5
C-H	NC(=O)c1[c]c(CCc2ccccc2)ccc1 + [H] (hydrogen atom)	111.0
N-H	[NH]C(=O)c1cccc(CCc2ccccc2)c1 + [H] (hydrogen atom)	112.0
C-H	NC(=O)c1cccc(CCc2[c]cccc2)c1 + [H] (hydrogen atom)	112.5
C-H	NC(=O)c1cc[c]c(CCc2ccccc2)c1 + [H] (hydrogen atom)	112.6
C-H	NC(=O)c1cccc(CCc2c[c]ccc2)c1 + [H] (hydrogen atom)	112.6
C-H	NC(=O)c1c[c]cc(CCc2ccccc2)c1 + [H] (hydrogen atom)	112.6
C-H	NC(=O)c1cccc(CCc2cc[c]cc2)c1 + [H] (hydrogen atom)	112.9
C-H	NC(=O)c1[c]ccc(CCc2ccccc2)c1 + [H] (hydrogen atom)	113.1

**NCCCc1cccc(Br)c1**

bond	radicals formed	bond dissociation enthalpy (kcal/mol)
C-C	[CH2]CN + [CH2]c1cccc(Br)c1	78.6
C-Br	NCCCc1c[c]ccc1 + [Br] (bromine atom)	82.4
C-C	[CH2]N + [CH2]Cc1cccc(Br)c1	83.4
C-N	[NH2] (amino radical) + [CH2]CCc1cccc(Br)c1	86.4
C-H	NCC[CH]c1cccc(Br)c1 + [H] (hydrogen atom)	88.9
C-H	N[CH]CCc1cccc(Br)c1 + [H] (hydrogen atom)	92.1
C-H	NC[CH]Cc1cccc(Br)c1 + [H] (hydrogen atom)	99.5
N-H	[NH]CCCc1cccc(Br)c1 + [H] (hydrogen atom)	99.6
C-C	[CH2]CCN + Brc1c[c]ccc1	104.0
C-H	NCCCc1c[c]cc(Br)c1 + [H] (hydrogen atom)	112.5
C-H	NCCCc1[c]ccc(Br)c1 + [H] (hydrogen atom)	113.0
C-H	NCCCc1[c]c(Br)ccc1 + [H] (hydrogen atom)	113.7
C-H	NCCCc1cc[c]c(Br)c1 + [H] (hydrogen atom)	114.2